Bond strengths (computed, gas phase, 298.15 K, some bonds left out, ±0.5 kcal/mol)

C=CPCS

bond	radicals formed	bond dissociation enthalpy (kcal/mol)
C-P	[CH]=C (vinyl radical) + [PH]CS	82.7
C-P	C=C[PH] + [CH2]S	61.0
C-S	[CH2]PC=C + [SH] (sulfanyl radical)	70.1
C-H	[CH]=CPCS + [H] (hydrogen atom)	109.4
C-H	C=[C]PCS + [H] (hydrogen atom)	102.2
P-H	C=C[P]CS + [H] (hydrogen atom)	76.1
C-H	C=CP[CH]S + [H] (hydrogen atom)	89.8
S-H	C=CPC[S] + [H] (hydrogen atom)	84.5

CC#CCPc1ccc(C#N)cc1

bond	radicals formed	bond dissociation enthalpy (kcal/mol)
C-C	[CH3] (methyl radical) + [C]#CCPc1ccc(C#N)cc1	125.2
C-C	[C]#CC + [CH2]Pc1ccc(C#N)cc1	121.6
C-P	[CH2]C#CC + N#Cc1ccc([PH])cc1	57.5
C-P	CC#CC[PH] + N#Cc1cc[c]cc1	86.3
C-C	CC#CCPc1cc[c]cc1 + [C]#N	133.7
C-H	[CH2]C#CCPc1ccc(C#N)cc1 + [H] (hydrogen atom)	90.4
C-H	CC#C[CH]Pc1ccc(C#N)cc1 + [H] (hydrogen atom)	87.0
P-H	CC#CC[P]c1ccc(C#N)cc1 + [H] (hydrogen atom)	77.8
C-H	CC#CCPc1[c]cc(C#N)cc1 + [H] (hydrogen atom)	112.9
C-H	CC#CCPc1c[c]c(C#N)cc1 + [H] (hydrogen atom)	114.1

CC#CPC

bond	radicals formed	bond dissociation enthalpy (kcal/mol)
C-C	[CH3] (methyl radical) + [C]#CPC	119.8
C-P	[C]#CC + C[PH]	109.4
C-P	CC#C[PH] + [CH3] (methyl radical)	68.3
C-H	[CH2]C#CPC + [H] (hydrogen atom)	89.4
P-H	CC#C[P]C + [H] (hydrogen atom)	75.9
C-H	[CH2]PC#CC + [H] (hydrogen atom)	98.8

CC#CPCOC(C)=O

bond	radicals formed	bond dissociation enthalpy (kcal/mol)
C-C	[CH3] (methyl radical) + [C]#CPCOC(C)=O	121.4
C-P	[C]#CC + CC(=O)OC[PH]	110.4
C-P	CC#C[PH] + [CH2]OC(C)=O	64.7
C-O	[CH2]PC#CC + CC([O])=O	83.0
C-O	CC#CPC[O] + C[C]=O (acetyl radical)	93.2
C-C	CC#CPCO[C]=O + [CH3] (methyl radical)	93.9
C-H	[CH2]C#CPCOC(C)=O + [H] (hydrogen atom)	89.6
P-H	CC#C[P]COC(C)=O + [H] (hydrogen atom)	76.8
C-H	CC#CP[CH]OC(C)=O + [H] (hydrogen atom)	95.9
C-H	[CH2]C(=O)OCPC#CC + [H] (hydrogen atom)	98.5

CC(=O)CCP

bond	radicals formed	bond dissociation enthalpy (kcal/mol)
C-C	[CH3] (methyl radical) + O=[C]CCP	84.4
C-C	C[C]=O (acetyl radical) + [CH2]CP	81.7
C-C	[CH2]C(C)=O + [CH2]P	79.9
C-P	[CH2]CC(C)=O + [PH2]	70.6
C-H	[CH2]C(=O)CCP + [H] (hydrogen atom)	96.4
C-H	CC(=O)[CH]CP + [H] (hydrogen atom)	89.1
C-H	CC(=O)C[CH]P + [H] (hydrogen atom)	96.8
P-H	CC(=O)CC[PH] + [H] (hydrogen atom)	81.8

CC(=O)CCPC#N

bond	radicals formed	bond dissociation enthalpy (kcal/mol)
C-C	[CH3] (methyl radical) + N#CPCC[C]=O	86.3
C-C	C[C]=O (acetyl radical) + [CH2]CPC#N	83.5
C-C	[CH2]C(C)=O + [CH2]PC#N	83.4
C-P	[CH2]CC(C)=O + N#C[PH]	72.3
C-P	CC(=O)CC[PH] + [C]#N	105.8
C-H	[CH2]C(=O)CCPC#N + [H] (hydrogen atom)	96.4
C-H	CC(=O)[CH]CPC#N + [H] (hydrogen atom)	90.9
C-H	CC(=O)C[CH]PC#N + [H] (hydrogen atom)	98.7
P-H	CC(=O)CC[P]C#N + [H] (hydrogen atom)	78.6

CC(=O)CCPC(=O)O

bond	radicals formed	bond dissociation enthalpy (kcal/mol)
C-C	[CH3] (methyl radical) + O=[C]CCPC(=O)O	85.3
C-C	C[C]=O (acetyl radical) + [CH2]CPC(=O)O	82.8
C-C	[CH2]C(C)=O + [CH2]PC(=O)O	81.7
C-P	[CH2]CC(C)=O + O=C(O)[PH]	75.3
C-P	CC(=O)CC[PH] + O=[C]O	73.2
C-O	CC(=O)CCP[C]=O + [OH] (hydroxyl radical)	102.7
C-H	[CH2]C(=O)CCPC(=O)O + [H] (hydrogen atom)	97.1
C-H	CC(=O)[CH]CPC(=O)O + [H] (hydrogen atom)	92.2
C-H	CC(=O)C[CH]PC(=O)O + [H] (hydrogen atom)	97.2
P-H	CC(=O)CC[P]C(=O)O + [H] (hydrogen atom)	81.8

CC(=O)CCPC=O

bond	radicals formed	bond dissociation enthalpy (kcal/mol)
C-C	[CH3] (methyl radical) + O=[C]CCPC=O	85.4
C-C	C[C]=O (acetyl radical) + [CH2]CPC=O	82.9
C-C	[CH2]C(C)=O + [CH2]PC=O	81.1
C-P	[CH2]CC(C)=O + O=C[PH]	74.0
C-P	CC(=O)CC[PH] + [CH]=O (formyl radical)	64.6
C-H	[CH2]C(=O)CCPC=O + [H] (hydrogen atom)	96.3
C-H	CC(=O)[CH]CPC=O + [H] (hydrogen atom)	90.0
C-H	CC(=O)C[CH]PC=O + [H] (hydrogen atom)	98.5
P-H	CC(=O)CC[P]C=O + [H] (hydrogen atom)	80.4
C-H	CC(=O)CCP[C]=O + [H] (hydrogen atom)	83.3